## Reaction thermochemistry, calculated (isolated molecules, 298.15 K, ±0.7 kcal/mol)

reaction	type	ΔH (kcal/mol)
Cc1ccc(CP)cc1 + nitric acid (O[N+](=O)[O-]) = Cc1ccc(CP)c([N+](=O)[O-])c1 + water (O)	nitration of the aromatic ring with nitric acid	-28.7
Cc1ccc(CP)cc1 + chlorine (ClCl) = Cc1ccc(C(P)Cl)cc1 + hydrogen chloride (Cl)	chlorination of a saturated carbon	-27.2
Cc1ccc(CP)cc1 + chlorine (ClCl) = PCc1ccc(CCl)cc1 + hydrogen chloride (Cl)	chlorination of a saturated carbon	-27.4
Cc1ccc(CP)cc1 + methane (C) = methylphosphine (CP) + Cc1ccc(C)cc1	exchange of groups with methane	2.8
Cc1ccc(CP)cc1 + nitric acid (O[N+](=O)[O-]) = Cc1ccc(CP)cc1[N+](=O)[O-] + water (O)	nitration of the aromatic ring with nitric acid	-29.0
Cc1ccc(CP)cc1 + chlorine (ClCl) = Cc1ccc(CP)cc1Cl + hydrogen chloride (Cl)	chlorination of the aromatic ring	-30.4
Cc1ccc(CP)cc1 + chlorine (ClCl) = Cc1ccc(CP)c(Cl)c1 + hydrogen chloride (Cl)	chlorination of the aromatic ring	-30.4
CN(CS)N=O + chlorine (ClCl) = O=NN(CS)CCl + hydrogen chloride (Cl)	chlorination of a saturated carbon	-27.8
CN(CS)N=O + chlorine (ClCl) = CN(N=O)C(S)Cl + hydrogen chloride (Cl)	chlorination of a saturated carbon	-25.6
C=CC(C)(C)CCC + 1,3-butadiene (C=CC=C) = CCCC(C)(C)C1CC=CCC1	Diels-Alder reaction with 1,3-butadiene	-37.0
C=CC(C)(C)CCC + water (O) = CCCC(C)(C)CCO	addition of water to the C=C bond	-6.9
C=CC(C)(C)CCC + hydrogen bromide (Br) = CCCC(C)(C)C(C)Br	addition of hydrogen bromide to the C=C bond	-18.5
C=CC(C)(C)CCC + methane (C) = C=CC(C)C + butane (CCCC)	exchange of groups with methane	4.3
C=CC(C)(C)CCC + chlorine (ClCl) = C=CC(C)(C)CC(C)Cl + hydrogen chloride (Cl)	chlorination of a saturated carbon	-30.6
C=CC(C)(C)CCC + methane (C) = ethylene (C=C) + CCCC(C)(C)C	exchange of groups with methane	4.8
C=CC(C)(C)CCC + bromine (BrBr) = CCCC(C)(C)C(Br)CBr	addition of bromine to the C=C bond	-27.1
C=CC(C)(C)CCC + hydrogen bromide (Br) = CCCC(C)(C)CCBr	addition of hydrogen bromide to the C=C bond	-16.4
CCCC(=S)OC + chlorine (ClCl) = COC(=S)CCCCl + hydrogen chloride (Cl)	chlorination of a saturated carbon	-29.5
CCCC(=S)OC + chlorine (ClCl) = CCCC(=S)OCCl + hydrogen chloride (Cl)	chlorination of a saturated carbon	-27.6
CCCC(=S)OC + methane (C) = ethane (CC) + CCC(=S)OC	exchange of groups with methane	2.8
O=S(=O)(NCCO)c1nnsn1 + methane (C) = ethanol (CCO) + CNS(=O)(=O)c1nnsn1	exchange of groups with methane	5.3
O=S(=O)(NCCO)c1nnsn1 = O=CCNS(=O)(=O)c1nnsn1 + hydrogen ([H][H])	loss of hydrogen from the alcohol	19.6
O=S(=O)(NCCO)c1nnsn1 = C=CNS(=O)(=O)c1nnsn1 + water (O)	loss of water	8.0
O=S(=O)(NCCO)c1nnsn1 + chlorine (ClCl) = O=S(=O)(NC(Cl)CO)c1nnsn1 + hydrogen chloride (Cl)	chlorination of a saturated carbon	-32.4
O=S(=O)(NCCO)c1nnsn1 + chlorine (ClCl) = O=S(=O)(NCC(O)Cl)c1nnsn1 + hydrogen chloride (Cl)	chlorination of a saturated carbon	-32.7
O=S(=O)(NCCO)c1nnsn1 + methane (C) = CCNS(=O)(=O)c1nnsn1 + methanol (CO)	exchange of groups with methane	6.3
O=C(O)C1CCSCC1 + chlorine (ClCl) = O=C(O)C1CCSC(Cl)C1 + hydrogen chloride (Cl)	chlorination of a saturated carbon	-29.9
O=C(O)C1CCSCC1 + chlorine (ClCl) = O=C(O)C1CCSCC1Cl + hydrogen chloride (Cl)	chlorination of a saturated carbon	-30.8
O=C(O)C1CCSCC1 + methylamine (CN) = CNC(=O)C1CCSCC1 + water (O)	condensation of the acid with methylamine	-5.6
O=C(O)C1CCSCC1 = C1CCSCC1 + carbon dioxide (O=C=O)	loss of carbon dioxide	-5.9
O=C(O)C1CCSCC1 + methanol (CO) = COC(=O)C1CCSCC1 + water (O)	esterification with methanol	-5.0
O=C(O)C1CCSCC1 + hydrogen peroxide (OO) = O=C(O)C1CCS(=O)CC1 + water (O)	oxidation of the sulfur atom with hydrogen peroxide	-53.1
O=C(O)C1CCSCC1 + methane (C) = CC1CCSCC1 + formic acid (O=CO)	exchange of groups with methane	8.3
CC(C)Oc1cccs1 + methane (C) = ethane (CC) + CCOc1cccs1	exchange of groups with methane	5.9
CC(C)Oc1cccs1 + chlorine (ClCl) = CC(C)(Cl)Oc1cccs1 + hydrogen chloride (Cl)	chlorination of a saturated carbon	-32.6
CC(C)Oc1cccs1 + chlorine (ClCl) = CC(C)Oc1ccc(Cl)s1 + hydrogen chloride (Cl)	chlorination of the aromatic ring	-25.4
CC(C)Oc1cccs1 + nitric acid (O[N+](=O)[O-]) = CC(C)Oc1ccc([N+](=O)[O-])s1 + water (O)	nitration of the aromatic ring with nitric acid	-28.6
CC(C)Oc1cccs1 + chlorine (ClCl) = CC(CCl)Oc1cccs1 + hydrogen chloride (Cl)	chlorination of a saturated carbon	-27.5
CC(C)Oc1cccs1 + chlorine (ClCl) = CC(C)Oc1cc(Cl)cs1 + hydrogen chloride (Cl)	chlorination of the aromatic ring	-28.3
CC(C)Oc1cccs1 + nitric acid (O[N+](=O)[O-]) = CC(C)Oc1sccc1[N+](=O)[O-] + water (O)	nitration of the aromatic ring with nitric acid	-27.7
Cc1ccc(F)cc1F + nitric acid (O[N+](=O)[O-]) = Cc1ccc(F)c([N+](=O)[O-])c1F + water (O)	nitration of the aromatic ring with nitric acid	-18.3
Cc1ccc(F)cc1F + nitric acid (O[N+](=O)[O-]) = Cc1c(F)cc(F)cc1[N+](=O)[O-] + water (O)	nitration of the aromatic ring with nitric acid	-25.4
Cc1ccc(F)cc1F + chlorine (ClCl) = Fc1ccc(CCl)c(F)c1 + hydrogen chloride (Cl)	chlorination of a saturated carbon	-26.0
Cc1ccc(F)cc1F + chlorine (ClCl) = Cc1ccc(F)c(Cl)c1F + hydrogen chloride (Cl)	chlorination of the aromatic ring	-24.3
Cc1ccc(F)cc1F + chlorine (ClCl) = Cc1c(F)cc(F)cc1Cl + hydrogen chloride (Cl)	chlorination of the aromatic ring	-28.3
CC(C)c1ccc2cc(C(C)C)oc2c1 + chlorine (ClCl) = CC(C)c1ccc2cc(C(C)(C)Cl)oc2c1 + hydrogen chloride (Cl)	chlorination of a saturated carbon	-30.4
CC(C)c1ccc2cc(C(C)C)oc2c1 + chlorine (ClCl) = CC(C)c1cc(Cl)c2cc(C(C)C)oc2c1 + hydrogen chloride (Cl)	chlorination of the aromatic ring	-29.9
CC(C)c1ccc2cc(C(C)C)oc2c1 + nitric acid (O[N+](=O)[O-]) = CC(C)c1cc([N+](=O)[O-])c2cc(C(C)C)oc2c1 + water (O)	nitration of the aromatic ring with nitric acid	-31.4
CC(C)c1ccc2cc(C(C)C)oc2c1 + chlorine (ClCl) = CC(C)c1ccc2c(Cl)c(C(C)C)oc2c1 + hydrogen chloride (Cl)	chlorination of the aromatic ring	-27.2
CC(C)c1ccc2cc(C(C)C)oc2c1 + methane (C) = propane (CCC) + Cc1ccc2cc(C(C)C)oc2c1	exchange of groups with methane	4.2
CC(C)c1ccc2cc(C(C)C)oc2c1 + nitric acid (O[N+](=O)[O-]) = CC(C)c1cc2ccc(C(C)C)c([N+](=O)[O-])c2o1 + water (O)	nitration of the aromatic ring with nitric acid	-24.8
CC(C)c1ccc2cc(C(C)C)oc2c1 + chlorine (ClCl) = CC(C)c1ccc2cc(C(C)CCl)oc2c1 + hydrogen chloride (Cl)	chlorination of a saturated carbon	-28.0
CSCOC(=O)c1cccc(C(F)(F)F)c1 + methane (C) = CSCOC=O + Cc1cccc(C(F)(F)F)c1	exchange of groups with methane	10.1
CSCOC(=O)c1cccc(C(F)(F)F)c1 + water (O) = CSCO + O=C(O)c1cccc(C(F)(F)F)c1	hydrolysis of the C(=O)-O bond	2.4
CSCOC(=O)c1cccc(C(F)(F)F)c1 + methane (C) = CSCOC(=O)c1cccc(C)c1 + fluoroform (FC(F)F)	exchange of groups with methane	4.7
CSCOC(=O)c1cccc(C(F)(F)F)c1 + chlorine (ClCl) = O=C(OCSCCl)c1cccc(C(F)(F)F)c1 + hydrogen chloride (Cl)	chlorination of a saturated carbon	-27.0
CSCOC(=O)c1cccc(C(F)(F)F)c1 + chlorine (ClCl) = CSCOC(=O)c1cc(C(F)(F)F)ccc1Cl + hydrogen chloride (Cl)	chlorination of the aromatic ring	-23.5
CSCOC(=O)c1cccc(C(F)(F)F)c1 + hydrogen peroxide (OO) = CS(=O)COC(=O)c1cccc(C(F)(F)F)c1 + water (O)	oxidation of the sulfur atom with hydrogen peroxide	-48.4
CSCOC(=O)c1cccc(C(F)(F)F)c1 + chlorine (ClCl) = CSC(Cl)OC(=O)c1cccc(C(F)(F)F)c1 + hydrogen chloride (Cl)	chlorination of a saturated carbon	-27.3
CSCOC(=O)c1cccc(C(F)(F)F)c1 + chlorine (ClCl) = CSCOC(=O)c1cc(Cl)cc(C(F)(F)F)c1 + hydrogen chloride (Cl)	chlorination of the aromatic ring	-27.3
CN(C)c1cnc(C(N)=O)nc1 + chlorine (ClCl) = CN(C)c1cnc(C(N)=O)nc1Cl + hydrogen chloride (Cl)	chlorination of the aromatic ring	-28.3
CN(C)c1cnc(C(N)=O)nc1 + methane (C) = Cc1ncc(N(C)C)cn1 + formamide (NC=O)	exchange of groups with methane	6.2
CN(C)c1cnc(C(N)=O)nc1 + chlorine (ClCl) = CN(CCl)c1cnc(C(N)=O)nc1 + hydrogen chloride (Cl)	chlorination of a saturated carbon	-31.8
CN(C)c1cnc(C(N)=O)nc1 + nitric acid (O[N+](=O)[O-]) = CN(C)c1cnc(C(N)=O)nc1[N+](=O)[O-] + water (O)	nitration of the aromatic ring with nitric acid	-23.2
CN(C)c1cnc(C(N)=O)nc1 + water (O) = CN(C)c1cnc(C(=O)O)nc1 + ammonia (N)	hydrolysis of the C(=O)-N bond	2.9